## Conformers (calculated, gas phase, atoms numbered as in the SMILES, hydrogens last, from a machine-learned potential, ±0.1 kcal/mol)

### CC(C)(C)c1ccnc(S(C)(=O)=O)n1

conformer: shape, relative energy (kcal/mol)
1: C1-C2-C5-C6 0°; N8-C9-S10-C11 0°, 0.00
2: C1-C2-C5-C6 -1°; N8-C9-S10-C11 177°, 0.73
3: C1-C2-C5-C6 60°; N8-C9-S10-C11 1°, 0.89

### O[C@@H](C[C@@H]1CCOC[C@@H]2OC[C@H]12)[C@]12CCNCCC[C@H]1CNCC2

1: H25-O1-C2-C3 -54°; O1-C2-C3-C4 -64°; C2-C3-C4-C5 77°; O1-C2-C13-C14 -66°; C2 on C13 axial; C14 on C13 equatorial; C19 on C20 axial, 0.00
2: H25-O1-C2-C3 167°; O1-C2-C3-C4 -84°; C2-C3-C4-C5 -176°; O1-C2-C13-C14 -58°; C2 on C13 axial; C14 on C13 equatorial; C19 on C20 axial, 0.28
3: H25-O1-C2-C3 64°; O1-C2-C3-C4 -51°; C2-C3-C4-C5 -53°; O1-C2-C13-C14 -170°; C2 on C13 axial; C14 on C13 equatorial; C19 on C20 axial, 1.57
4: H25-O1-C2-C3 85°; O1-C2-C3-C4 -64°; C2-C3-C4-C5 62°; O1-C2-C13-C14 178°; C2 on C13 axial; C14 on C13 equatorial; C19 on C20 axial; hydrogen bond O1-H···O7 1.78 Å, 3.62
5: H25-O1-C2-C3 -58°; O1-C2-C3-C4 -53°; C2-C3-C4-C5 -67°; O1-C2-C13-C14 -172°, 4.42